Geometry (calculated, gas phase, Å, at the energy minimum)

46
C14H22F3N3O2S2
S 1.0939 -1.6871 3.5768
H -2.9436 -1.4109 -0.8096
H -2.8754 2.6058 -0.4432
C -1.9792 1.5325 -3.5264
H -2.3109 3.4206 -2.5277
O 2.6761 0.1136 1.4964
N -0.1036 -3.5395 2.5212
H 0.3432 1.9588 -2.2052
H -0.3397 -1.5897 0.7355
C -1.4759 2.8387 -2.9230
H -1.8675 -3.3129 0.9564
H -3.0088 1.0276 0.3179
C -2.2387 0.6303 -2.3084
C 0.6648 0.7207 0.3517
H 0.9164 1.7391 0.0641
H -0.3341 3.1307 -1.0725
H -3.2963 0.6442 -2.0405
S 3.5048 -2.4749 1.7450
C 3.7715 -0.6449 1.6947
H 0.0519 -0.3511 -1.4047
F 5.6117 -0.7640 3.1552
H 0.3180 0.7545 1.3867
C 1.8807 -2.5918 2.3671
N -0.2732 -2.6276 3.4051
F 3.6554 -0.3495 4.0259
H 2.5323 0.1129 -0.5685
F 4.6886 -0.5020 0.6819
C 1.9127 -0.1336 0.2931
C -1.1260 -0.9741 0.2883
C -1.3856 1.1923 -1.1278
H -1.1931 1.1007 -4.1490
H -2.8611 1.6531 -4.1531
C 4.4528 -0.1171 2.9596
H -1.6555 -0.5146 1.1253
H 1.6669 -1.1945 0.2461
O -2.5945 -2.8929 0.4864
H -1.9823 -0.4035 -2.5331
C -0.4385 0.1207 -0.5417
C -0.5908 2.3461 -1.7847
C -2.2988 1.7700 -0.0457
N 1.1014 -3.5484 1.9065
H 4.6366 0.9527 2.8754
H -0.9436 3.4679 -3.6347
C -2.0748 -1.9313 -0.4133
H -1.5658 -2.4159 -1.2550
H -1.7223 2.1381 0.8054

Structure: CC1([C@H](CCO)CCO[C@](F)(Sc2nnns2)C(F)F)CCCC1

46
C14H22F3N3O2S2
N -4.3194 4.7536 -1.7848
H 0.2601 -0.8169 -0.2674
C 1.5716 -2.9783 2.2775
S -4.8316 3.8927 -0.4294
C 1.3507 0.0727 -2.4729
F -4.1822 -1.0303 -2.5523
H 0.6830 1.7161 1.1989
H 1.7383 -2.5428 0.1472
O 2.2739 0.2851 -3.5312
O -1.6247 0.7207 -0.9524
C 2.8727 0.1551 1.7628
H 0.6566 0.9100 -2.5181
H 2.6006 1.1973 1.9363
C 0.3394 1.2599 0.2692
C 1.0318 -0.0995 0.0369
C 0.6586 -0.7926 2.4700
H 0.6797 -3.5238 1.9660
H 0.4396 -2.3106 4.0373
C 2.0333 0.0044 -1.1177
H -1.6111 2.1578 0.5254
H 3.6679 0.1329 1.0182
N -3.5612 2.6980 -2.2289
H 3.2859 -0.2358 2.6925
C -3.0138 -0.3680 -2.4518
F -2.0257 -1.2216 -2.7918
H 2.7025 -0.8608 -1.1102
H 3.2077 -2.2178 1.0432
H -3.0083 0.4918 -3.1157
C 1.6727 -0.6812 1.3129
H -0.3196 -1.0783 2.0715
C -1.1678 1.1785 0.3375
N -3.6817 4.0008 -2.5892
H 2.0519 -1.6230 3.9005
H 0.5399 0.1434 3.0185
H 0.5987 1.9593 -0.5276
C 1.1787 -1.9405 3.3284
S -4.2466 0.9411 -0.2624
H 2.2867 -3.7116 2.6461
H 2.8609 -0.4722 -3.5694
C -4.1384 2.4740 -1.0705
C -2.7893 0.0564 -0.9950
H -1.5014 0.4825 1.1044
H 0.7654 -0.8362 -2.6413
C 2.1201 -2.1565 1.0931
F -2.7659 -1.0771 -0.2173
H 2.6597 0.8913 -0.9970

Structure: CC1([C@H](CCO)CCO[C@@](F)(Sc2nnns2)C(F)F)CCCC1

25
C13H9ClO2
C 0.6259 -1.9523 0.6939
C -2.5774 2.1466 1.5560
C -0.6883 2.9888 0.1236
C 1.5913 -3.6600 -0.6800
O -3.2067 1.2704 2.0931
Cl 2.1488 -5.2860 -0.8767
H -3.7122 3.4661 2.2098
C 0.2160 0.3480 -0.1939
C 1.0720 -3.2583 0.5431
H 1.7818 1.2229 -1.3750
C -0.9156 0.6234 0.5710
H -1.4785 -0.1733 1.0364
C -1.3635 1.9319 0.7305
H 0.2388 -1.6340 1.6520
H -1.0433 3.9996 0.2522
C 1.6681 -2.7765 -1.7478
C 0.4400 2.7215 -0.6413
O -2.9223 3.4467 1.6559
C 1.2190 -1.4733 -1.5819
C 0.8882 1.4160 -0.7971
H 1.2568 -0.7921 -2.4208
C 0.6928 -1.0409 -0.3625
H 1.0255 -3.9578 1.3642
H 2.0647 -3.1103 -2.6949
H 0.9781 3.5329 -1.1097

Structure: O=C(O)c1cccc(-c2ccc(Cl)cc2)c1

30
C13H13F3O
C 0.3146 0.6106 -0.8244
C -0.1279 0.2230 3.4173
O -0.7993 0.1352 -4.3642
C -0.2012 -0.6946 -3.7169
H -1.3793 1.7494 -1.4914
C -0.2908 1.8247 -1.4702
H 1.7718 -0.7760 3.3732
C -1.0998 0.8768 2.6733
C 1.0036 -0.2896 2.7889
H -1.9731 1.2826 3.1620
F -1.1806 0.8874 5.4166
C -0.9418 1.0128 1.2994
H -0.7551 -2.3501 -2.4772
H -0.0332 -2.7998 -4.0148
F 0.8589 0.2031 5.5511
H 1.8567 -1.1017 -3.2942
H 0.0325 1.9400 -2.5005
H 1.2765 -1.2353 -0.9922
C 1.1524 -0.1531 1.4184
C 1.1088 -0.3568 -3.0195
C 0.9284 -0.3583 -1.5239
H -1.7050 1.5256 0.7324
C -0.7178 -2.0979 -3.5368
F -0.7255 -1.2030 5.1885
C 0.1751 0.4861 0.6455
H -0.0361 2.7248 -0.9112
H 2.0503 -0.5219 0.9434
C -0.2953 0.0337 4.8941
H -1.7044 -2.1907 -3.9789
H 1.4362 0.6131 -3.3879

Structure: CC(=O)C/C=C(\C)c1ccc(C(F)(F)F)cc1

34
C10H11N7O2S4
N 1.9277 -1.4405 -5.7691
C 1.7169 -1.7401 -0.4646
O 1.4289 0.9194 -2.2915
C -2.9058 3.8486 4.9502
C -0.1859 -0.0630 -0.3635
H -0.8746 0.6122 -0.8773
O -3.2349 2.7436 5.7189
H -0.0944 0.1673 3.6460
H -1.8414 4.0802 4.9843
H -0.4393 -4.1443 -0.0055
N 1.3724 -0.9959 -3.5453
H 2.4193 -2.1533 -1.1903
N -1.5310 1.7368 3.6784
C 1.1467 -0.2492 -2.4136
S -0.5634 -2.3839 -1.7067
H 0.6023 -2.4051 1.0617
N 2.5094 -0.9323 -6.8038
S -1.9001 2.0069 1.1393
N -0.0471 -0.0785 0.9033
H -3.4867 4.7007 5.2927
H 0.9558 -1.9165 -3.5785
H -2.6359 2.0428 5.4268
S -3.3389 3.6846 3.1779
S 3.0520 0.5824 -6.4310
C -0.7225 0.8174 3.0583
N 2.5368 0.6049 -4.8955
C 0.3088 -3.5806 -0.5530
C -0.7776 0.7854 1.6970
N 1.1488 -2.8168 0.3143
C 1.9552 -0.5581 -4.7131
H 0.8981 -4.2449 -1.1795
C 0.5679 -1.0288 -1.2351
H 2.2315 -1.0291 0.1753
C -2.1990 2.4278 2.7927

Structure: O=C(Nc1nnsn1)[C@]1(/C=N/c2cnc(SCO)s2)CNCS1